Weakest bonds, computed (isolated molecules, 298.15 K, machine-learned potential, ±0.5 kcal/mol)

molecule: weakest bond, bond dissociation enthalpy (kcal/mol)
- COOc1cccc(CC2CC2)c1: O-O, 17.4
- COOCC=O: O-O, 38.9
- OOC=CCBr: O-O, 19.1
- COC(=O)c1cccnc1C(=O)OO: O-O, 46.1
- COOC1CC(S)CO1: O-O, 38.8
- Cc1ccc(CC(=O)OO[N+](=O)[O-])cc1: N-O, 28.9
- CC(=O)OOC(=O)CC(=O)O: O-O, 35.7